Tautomeric equilibria (calculated, gas phase, 298.15 K, ±0.7 kcal/mol)

tautomer A,tautomer B,ΔH (A to B) (kcal/mol),ΔG (A to B) (kcal/mol),B at equilibrium (%)
CS(=O)COC(=O)Cc1ccc(Cl)cc1,CS(=O)COC(O)=Cc1ccc(Cl)cc1,19.8,19.7,<1